**Deprotonation enthalpies (calculated, gas phase, 298.15 K, from a machine-learned potential, ±0.5 kcal/mol)**

CC(C)(CS)C(=O)O:

ion formed          atom  deprotonation enthalpy (kcal/mol)
CC(C)(C[S-])C(=O)O  S     334.0
CC(C)(CS)C(=O)[O-]  O     337.3

CC(C)(CS)C(F)(F)F:

ion formed            atom  deprotonation enthalpy (kcal/mol)
CC(C)(C[S-])C(F)(F)F  S     344.9

CC(C)(CS)C(N)=O:

ion formed           atom  deprotonation enthalpy (kcal/mol)
CC(C)(C[S-])C(N)=O   S     340.0
CC(C)(CS)C([NH-])=O  N     351.8